Calculated effects of one substituent (isolated molecules, 298.15 K, machine-learned potential, ±0.5 kcal/mol)

Bond dissociation enthalpy

substituent	molecule	product	bond dissociation enthalpy (kcal/mol)
chloromethyl	Oc1cccc(CCl)c1	Oc1[c]ccc(CCl)c1 + [H]	113.6
tert-butyl	CC(C)(C)c1cccc(O)c1	CC(C)(C)c1cc[c]c(O)c1 + [H]	113.5
2-hydroxyethyl	OCCc1cccc(O)c1	OCCc1cc[c]c(O)c1 + [H]	113.6
carbamoyl	NC(=O)c1cccc(O)c1	NC(=O)c1cc[c]c(O)c1 + [H]	114.1
amino	Nc1cccc(O)c1	Nc1cc[c]c(O)c1 + [H]	114.3

Deprotonation enthalpy

substituent	molecule	product	deprotonation enthalpy (kcal/mol)
methylsulfonyl	COC(=O)CCC(=O)S(C)(=O)=O	COC(=O)C[CH-]C(=O)S(C)(=O)=O	337.2
trimethylsilyl	COC(=O)CCC(=O)[Si](C)(C)C	COC(=O)C[CH-]C(=O)[Si](C)(C)C	355.4
methyl	COC(=O)CCC(C)=O	COC(=O)C[CH-]C(C)=O	363.4
isopropenyl	C=C(C)C(=O)CCC(=O)OC	C=C(C)C(=O)[CH-]CC(=O)OC	360.4
phenoxy	COC(=O)CCC(=O)Oc1ccccc1	COC(=O)C[CH-]C(=O)Oc1ccccc1	357.5

Proton affinity

substituent	molecule	product	proton affinity (kcal/mol)
methylthio	C=CCCC(N)SC	C=CCCC([NH3+])SC	220.9
phenoxy	C=CCCC(N)Oc1ccccc1	C=CCCC([NH3+])Oc1ccccc1	222.5
ethyl	C=CCCC(N)CC	C=CCCC([NH3+])CC	227.4
2-thienyl	C=CCCC(N)c1cccs1	C=CCCC([NH3+])c1cccs1	225.9
4-fluorophenyl	C=CCCC(N)c1ccc(F)cc1	C=CCCC([NH3+])c1ccc(F)cc1	225.6